Enthalpies of homolysis, computed (isolated molecules, 298.15 K, from a machine-learned potential, ±0.018 eV):

**CC(C)CC=Cc1cccc(C(F)(F)F)c1**

| bond | radicals formed | enthalpy of homolysis (eV) |
| --- | --- | --- |
| C-C | [CH3] + C[CH]CC=Cc1cccc(C(F)(F)F)c1 | 3.860 |
| C-C | C[CH]C + [CH2]C=Cc1cccc(C(F)(F)F)c1 | 3.012 |
| C-C | [CH2]C(C)C + [CH]=Cc1cccc(C(F)(F)F)c1 | 4.410 |
| C-C | [CH]=CCC(C)C + FC(F)(F)c1c[c]ccc1 | 5.100 |
| C-C | CC(C)CC=Cc1c[c]ccc1 + F[C](F)F | 4.794 |
| C-F | CC(C)CC=Cc1cccc([C](F)F)c1 + [F] | 5.176 |
| C-H | [CH2]C(C)CC=Cc1cccc(C(F)(F)F)c1 + [H] | 4.411 |
| C-H | C[C](C)CC=Cc1cccc(C(F)(F)F)c1 + [H] | 4.218 |
| C-H | CC(C)[CH]C=Cc1cccc(C(F)(F)F)c1 + [H] | 3.500 |
| C-H | CC(C)C[C]=Cc1cccc(C(F)(F)F)c1 + [H] | 4.671 |
| C-H | CC(C)CC=[C]c1cccc(C(F)(F)F)c1 + [H] | 4.513 |
| C-H | CC(C)CC=Cc1[c]ccc(C(F)(F)F)c1 + [H] | 4.873 |
| C-H | CC(C)CC=Cc1c[c]cc(C(F)(F)F)c1 + [H] | 4.907 |
| C-H | CC(C)CC=Cc1cc[c]c(C(F)(F)F)c1 + [H] | 4.964 |
| C-H | CC(C)CC=Cc1[c]c(C(F)(F)F)ccc1 + [H] | 4.916 |

**CCN=CCO**

| bond | radicals formed | enthalpy of homolysis (eV) |
| --- | --- | --- |
| C-C | [CH3] + [CH2]N=CCO | 3.451 |
| C-N | [CH2]C + [N]=CCO | 3.408 |
| C-C | [CH]=NCC + [CH2]O | 3.858 |
| C-O | [CH2]C=NCC + [OH] | 3.694 |
| C-H | [CH2]CN=CCO + [H] | 4.437 |
| C-H | C[CH]N=CCO + [H] | 3.759 |
| C-H | CCN=[C]CO + [H] | 4.288 |
| C-H | CCN=C[CH]O + [H] | 3.436 |
| O-H | CCN=CC[O] + [H] | 4.708 |

**CCC(C)(O)O**

| bond | radicals formed | enthalpy of homolysis (eV) |
| --- | --- | --- |
| C-C | [CH3] + [CH2]C(C)(O)O | 3.946 |
| C-C | [CH2]C + C[C](O)O | 3.814 |
| C-C | CC[C](O)O + [CH3] | 3.869 |
| C-O | CC[C](C)O + [OH] | 4.364 |
| C-H | [CH2]CC(C)(O)O + [H] | 4.366 |
| C-H | C[CH]C(C)(O)O + [H] | 4.330 |
| C-H | [CH2]C(O)(O)CC + [H] | 4.475 |
| O-H | CCC(C)([O])O + [H] | 4.632 |